# Bonds broken and formed (computed, gas phase, 298.15 K, bond dissociation enthalpies in kcal/mol, from a machine-learned potential, ±0.5 kcal/mol)

O=C(CS)C[N+](=O)[O-] + O -> O=C(O)C[N+](=O)[O-] + CS
Broken: C-C in O=C(CS)C[N+](=O)[O-] 78.2, O-H in O 118.6
Formed: C-O in O=C(O)C[N+](=O)[O-] 108.9, C-H in CS 94.8
ΔH = 196.8 - 203.7 = -6.9 kcal/mol